Bond lengths and angles, calculated (gas phase, atoms numbered as in the SMILES, hydrogens last)

C#CC/C=C(\O)CC1CC1:

bond	length (Å)
C1#C2	1.206
C2-C3	1.465
C3-C4	1.510
C4=C5	1.339
C5-O6	1.361
C5-C7	1.496
C7-C8	1.510
C8-C9	1.499
C9-C10	1.507
C10-C8	1.500

angle	value (degrees)
C1-C2-C3	178.9
C2-C3-C4	115.2
C3-C4-C5	127.5
C4-C5-O6	125.7
C4-C5-C7	123.3
O6-C5-C7	111.0
C5-C7-C8	112.1
C7-C8-C9	118.7
C7-C8-C10	119.1
C9-C8-C10	60.3
C8-C9-C10	59.9
C9-C10-C8	59.8

C=CCc1ccc(C(C)(C)C)cc1:

bond	length (Å)
C1=C2	1.332
C2-C3	1.506
C3-C4	1.502
C4:C5	1.395
C5:C6	1.387
C6:C7	1.399
C7-C8	1.525
C8-C9	1.533
C8-C10	1.527
C8-C11	1.532
C7:C12	1.394
C12:C13	1.393
C13:C4	1.390

angle	value (degrees)
C1-C2-C3	125.7
C2-C3-C4	114.4
C3-C4-C5	121.0
C3-C4-C13	121.1
C5-C4-C13	117.9
C4-C5-C6	121.0
C5-C6-C7	121.5
C6-C7-C8	119.8
C6-C7-C12	117.3
C8-C7-C12	122.9
C7-C8-C9	109.2
C7-C8-C10	112.2
C7-C8-C11	109.7
C9-C8-C10	108.2

O=C(CF)Nc1ncccc1C(=O)C1(NO)CCCCC1:

bond	length (Å)
O1=C2	1.219
C2-C3	1.510
C3-F4	1.384
C2-N5	1.354
N5-C6	1.402
C6:N7	1.331
N7:C8	1.333
C8:C9	1.387
C9:C10	1.386
C10:C11	1.394
C11-C12	1.510
C12=O13	1.209
C12-C14	1.549
C14-N15	1.476
N15-O16	1.432
C14-C17	1.534
C17-C18	1.524
C18-C19	1.524
C19-C20	1.524
C20-C21	1.529
C11:C6	1.400
C21-C14	1.534

angle	value (degrees)
O1-C2-C3	119.5
O1-C2-N5	125.3
C3-C2-N5	115.2
C2-C3-F4	112.0
C2-N5-C6	124.8
N5-C6-N7	113.3
N5-C6-C11	122.9
N7-C6-C11	123.9
C6-N7-C8	118.2
N7-C8-C9	123.0
C8-C9-C10	117.9
C9-C10-C11	120.4
C10-C11-C12	114.9
C10-C11-C6	116.3

O=C(NCBr)c1cccc([N+](=O)[O-])c1:

bond	length (Å)
O1=C2	1.214
C2-N3	1.370
N3-C4	1.413
C4-Br5	1.971
C2-C6	1.496
C6:C7	1.396
C7:C8	1.388
C8:C9	1.390
C9:C10	1.385
C10-N11	1.470
N11=O12	1.222
N11-O13	1.221
C10:C14	1.386
C14:C6	1.391

angle	value (degrees)
O1-C2-N3	122.2
O1-C2-C6	121.6
N3-C2-C6	116.2
C2-N3-C4	120.6
N3-C4-Br5	112.5
C2-C6-C7	117.3
C2-C6-C14	122.9
C7-C6-C14	119.8
C6-C7-C8	120.5
C7-C8-C9	120.3
C8-C9-C10	118.2
C9-C10-N11	118.9
C9-C10-C14	122.7
N11-C10-C14	118.4

CP(C)[C@H]1[C@H]2[C@H](N)CC[C@@H]2OC[C@H]1NC(=O)Nc1cc[nH]n1:

bond	length (Å)
C1-P2	1.843
P2-C3	1.840
P2-C4	1.871
C4-C5	1.533
C5-C6	1.520
C6-N7	1.458
C6-C8	1.536
C8-C9	1.550
C9-C10	1.526
C10-O11	1.411
O11-C12	1.416
C12-C13	1.535
C13-N14	1.447
N14-C15	1.356
C15=O16	1.219
C15-N17	1.393
N17-C18	1.381
C18:C19	1.414
C19:C20	1.374
C20:N21	1.346
N21:N22	1.353
C13-C4	1.542
N22:C18	1.329
C10-C5	1.519

angle	value (degrees)
C1-P2-C3	99.8
C1-P2-C4	108.2
C3-P2-C4	101.4
P2-C4-C5	112.4
P2-C4-C13	123.0
C5-C4-C13	104.3
C4-C5-C6	121.8
C4-C5-C10	112.3
C6-C5-C10	101.3
C5-C6-N7	112.7
C5-C6-C8	101.7
N7-C6-C8	112.5
C6-C8-C9	105.7
C8-C9-C10	104.6

CP(C)[C@H]1[C@H]2[C@@H](N)CC[C@H]2OC[C@H]1NC(=O)Nc1cc[nH]n1:

bond	length (Å)
C1-P2	1.842
P2-C3	1.836
P2-C4	1.860
C4-C5	1.536
C5-C6	1.540
C6-N7	1.468
C6-C8	1.534
C8-C9	1.543
C9-C10	1.534
C10-O11	1.423
O11-C12	1.420
C12-C13	1.526
C13-N14	1.447
N14-C15	1.363
C15=O16	1.222
C15-N17	1.377
N17-C18	1.387
C18:C19	1.411
C19:C20	1.377
C20:N21	1.348
N21:N22	1.350
C13-C4	1.536
N22:C18	1.328
C10-C5	1.532

angle	value (degrees)
C1-P2-C3	98.8
C1-P2-C4	97.9
C3-P2-C4	98.8
P2-C4-C5	112.1
P2-C4-C13	112.1
C5-C4-C13	114.2
C4-C5-C6	121.7
C4-C5-C10	113.0
C6-C5-C10	103.1
C5-C6-N7	113.2
C5-C6-C8	100.5
N7-C6-C8	113.0
C6-C8-C9	104.4
C8-C9-C10	105.9